**Computed bonds broken and formed (isolated molecules, 298.15 K, bond dissociation enthalpies in kcal/mol, ±0.7 kcal/mol)**

CSc1ccc2ccc(S(C)(=O)=O)cc2n1 + CCl (chloromethane) -> CSC (dimethyl sulfide) + CS(=O)(=O)c1ccc2ccc(Cl)nc2c1: ΔH 4.0 kcal/mol
  broken: S-C in CSc1ccc2ccc(S(C)(=O)=O)cc2n1 85.5, C-Cl in CCl (chloromethane) 83.6
  formed: S-C in CSC (dimethyl sulfide) 72.8, C-Cl in CS(=O)(=O)c1ccc2ccc(Cl)nc2c1 92.3